Computed electron affinities of radicals (gas phase, 298.15 K, ±2 kJ/mol):

| radical | anion | electron affinity (kJ/mol) |
| --- | --- | --- |
| C=CC1CCCCC1(C(=O)[N]c1nsc(Br)n1)C(F)(F)F | C=CC1CCCCC1(C(=O)[N-]c1nsc(Br)n1)C(F)(F)F | 354.1 |
| O=Cc1cccc(S(=O)(=O)[N]CF)c1 | O=Cc1cccc(S(=O)(=O)[N-]CF)c1 | 374.6 |
| C[C](CC(F)(F)F)S(C)(=O)=O | C[C-](CC(F)(F)F)S(C)(=O)=O | 213.0 |
| [CH2]S(=O)(=O)C(C)CC(F)(F)F | [CH2-]S(=O)(=O)C(C)CC(F)(F)F | 253.5 |
| CS[CH]C(=O)NCS(C)(=O)=O | CS[CH-]C(=O)NCS(C)(=O)=O | 228.6 |
| CSCC(=O)[N]CS(C)(=O)=O | CSCC(=O)[N-]CS(C)(=O)=O | 351.9 |
| CSCC(=O)N[CH]S(C)(=O)=O | CSCC(=O)N[CH-]S(C)(=O)=O | 209.4 |
| [CH2]S(=O)(=O)CNC(=O)CSC | [CH2-]S(=O)(=O)CNC(=O)CSC | 248.0 |
| [NH]C(=O)c1nccc(CO)n1 | [NH-]C(=O)c1nccc(CO)n1 | 301.6 |
| NC(=O)c1nccc(C[O])n1 | NC(=O)c1nccc(C[O-])n1 | 261.3 |
| COCC(Br)CCC[O] | COCC(Br)CCC[O-] | 230.4 |